**Calculated acidities of CC(=O)OC1CCC(=O)C(OC(C)=O)C1 (gas phase, 298.15 K, ±0.6 kcal/mol)**

{"ion_formed": "CC(=O)O[C-]1CC(OC(C)=O)CCC1=O", "atom": "C", "deprotonation_enthalpy_kcal_per_mol": 358.2}
{"ion_formed": "CC(=O)OC1C[CH-]C(=O)C(OC(C)=O)C1", "atom": "C", "deprotonation_enthalpy_kcal_per_mol": 359.3}
{"ion_formed": "[CH2-]C(=O)OC1CCC(=O)C(OC(C)=O)C1", "atom": "C", "deprotonation_enthalpy_kcal_per_mol": 361.9}
{"ion_formed": "[CH2-]C(=O)OC1CC(OC(C)=O)CCC1=O", "atom": "C", "deprotonation_enthalpy_kcal_per_mol": 366.5}